## Vibrations, calculated (gas phase, harmonic)

### CO[C@H]1CS[C@]2(C)CCCC[C@]12NC(=O)c1cnns1, C13H19N3O2S2

Harmonic vibrations (cm^-1): 15, 29, 59, 66, 75, 106, 112, 142, 162, 188, 201, 212, 236, 258, 275, 293, 323, 330, 344, 346, 385, 389, 420, 432, 452, 476, 502, 522, 530, 567, 581, 633, 637, 679, 730, 754, 758, 776, 832, 849, 860, 881, 899, 902, 919, 928, 949, 982, 1020, 1037, 1044, 1049, 1080, 1110, 1120, 1126, 1134, 1146, 1158, 1187, 1190, 1194, 1204, 1222, 1246, 1255, 1264, 1282, 1298, 1303, 1315, 1324, 1345, 1371, 1387, 1394, 1398, 1415, 1423, 1480, 1482, 1485, 1487, 1493, 1496, 1503, 1504, 1505, 1515, 1517, 1558, 1732, 3003, 3005, 3010, 3028, 3042, 3052, 3055, 3065, 3068, 3073, 3084, 3092, 3098, 3112, 3126, 3143, 3162, 3258, 3626
Zero-point energy: 837 kJ/mol
Entropy at 298.15 K (vibrations below 60 cm^-1 counted as 60): 593.2 J/(mol K)
Rotational constants (GHz): 0.512, 0.201, 0.178

### CO[C@H]1CS[C@@]2(C)CCCC[C@]12NC(=O)c1cnns1, C13H19N3O2S2

Harmonic vibrations (cm^-1): 20, 28, 57, 80, 87, 114, 128, 166, 173, 183, 202, 214, 236, 256, 286, 290, 307, 331, 348, 372, 384, 395, 432, 449, 483, 486, 509, 540, 549, 612, 621, 636, 653, 704, 739, 755, 769, 782, 814, 844, 853, 876, 889, 898, 908, 914, 946, 995, 1001, 1012, 1025, 1035, 1086, 1098, 1108, 1130, 1139, 1152, 1164, 1176, 1186, 1196, 1216, 1226, 1247, 1256, 1266, 1268, 1298, 1309, 1318, 1331, 1340, 1368, 1375, 1378, 1391, 1398, 1419, 1481, 1482, 1487, 1490, 1493, 1494, 1506, 1509, 1513, 1519, 1529, 1558, 1729, 3015, 3018, 3042, 3045, 3046, 3054, 3067, 3082, 3083, 3091, 3099, 3109, 3128, 3138, 3140, 3144, 3164, 3220, 3543
Zero-point energy: 839 kJ/mol
Entropy at 298.15 K (vibrations below 60 cm^-1 counted as 60): 584.2 J/(mol K)
Rotational constants (GHz): 0.462, 0.205, 0.203

### CO[C@H]1CS[C@@]2(C)CCCC[C@@]12NC(=O)c1cnns1, C13H19N3O2S2

Harmonic vibrations (cm^-1): 15, 27, 53, 61, 88, 110, 124, 154, 166, 179, 197, 214, 234, 257, 270, 285, 293, 315, 331, 345, 381, 432, 433, 452, 457, 479, 493, 519, 525, 559, 603, 630, 641, 674, 743, 752, 769, 775, 818, 846, 866, 872, 884, 896, 916, 921, 964, 1002, 1012, 1025, 1044, 1062, 1085, 1110, 1118, 1137, 1141, 1151, 1156, 1179, 1187, 1192, 1202, 1227, 1247, 1254, 1264, 1278, 1309, 1314, 1318, 1330, 1360, 1371, 1384, 1393, 1397, 1413, 1431, 1481, 1483, 1485, 1491, 1496, 1501, 1504, 1504, 1508, 1514, 1517, 1568, 1730, 2996, 3008, 3008, 3038, 3044, 3066, 3067, 3069, 3073, 3082, 3093, 3098, 3111, 3120, 3130, 3144, 3149, 3225, 3636
Zero-point energy: 838 kJ/mol
Entropy at 298.15 K (vibrations below 60 cm^-1 counted as 60): 592.1 J/(mol K)
Rotational constants (GHz): 0.503, 0.192, 0.171